A distorted molecule, calculated positions (Å) and forces (kcal/mol/Å, ±0.2). Atoms in the order of the SMILES, hydrogens last

CO/C=N/OC(=O)CC(F)F

Energy above the relaxed shape: 56.9 kcal/mol

{"atoms": ["C", "O", "C", "N", "O", "C", "O", "C", "C", "F", "F", "H", "H", "H", "H", "H", "H", "H"],
 "positions": [[-0.299, 0.756, 3.725], [-1.125, 1.564, 2.876], [-1.095, 1.246, 1.591], [-0.389, 0.276, 1.156], [-0.831, 0.492, -0.076], [0.199, -0.716, -0.839], [1.006, -1.403, -0.286], [-0.102, -0.766, -2.317], [1.182, -0.847, -3.1], [0.898, -1.014, -4.418], [1.859, 0.324, -2.982], [-0.433, 1.157, 4.723], [0.74, 0.828, 3.412], [-0.615, -0.283, 3.676], [-1.716, 1.88, 0.968], [-0.685, -1.666, -2.513], [-0.67, 0.101, -2.642], [1.839, -1.651, -2.778]],
 "forces": [[-4.6, 5.0, -4.3], [-2.9, 8.9, 20.5], [10.5, 13.3, 99.5], [-29.9, 49.3, 69.3], [84.9, -138.1, -197.1], [-13.3, 14.1, 0.1], [-42.6, 42.1, -3.8], [-6.3, 7.0, 6.2], [4.4, 1.4, -2.5], [-0.7, -0.1, 2.8], [-0.7, -1.3, 0.0], [0.7, -0.9, 0.1], [0.6, 0.0, -0.1], [-0.3, -0.8, -0.2], [0.7, 0.3, 6.8], [-0.4, -0.1, 1.5], [-0.1, 0.2, 1.7], [0.0, -0.2, -0.7]]}